Calculated tautomeric equilibria (gas phase, 298.15 K, ±1.9 kJ/mol)

tautomer A	tautomer B	ΔH (A to B) (kJ/mol)	ΔG (A to B) (kJ/mol)	B at equilibrium (%)
N=C(C1CC1)C(O)OCCN	NCCOC(=O)C(N)C1CC1	-72	-72	>99
NCCOC(O)C(N)=C1CC1	NCCOC(=O)C(N)C1CC1	-129	-128	>99
NCCOC(O)=C(N)C1CC1	NCCOC(=O)C(N)C1CC1	-95	-97	>99
NCCOC(O)C(N)=CO	NCCOC(=O)C(N)CO	-89	-87	>99
NCCOC(O)C(N)C=O	NCCOC(=O)C(N)CO	-64	-66	>99
N=C(CO)C(O)OCCN	NCCOC(=O)C(N)CO	-83	-87	>99
NCCOC(O)=C(N)CO	NCCOC(=O)C(N)CO	-91	-96	>99